Computed proton affinities (gas phase, 298.15 K, from a machine-learned potential, ±2 kJ/mol)

C=Cc1cc(Cc2ccccc2)ccn1:

{"ion_formed": "C=Cc1cc(Cc2ccccc2)cc[nH+]1", "atom": "N", "proton_affinity_kj_per_mol": 967.4}

C=Cc1cc(Cl)ccn1:

{"ion_formed": "C=Cc1cc(Cl)cc[nH+]1", "atom": "N", "proton_affinity_kj_per_mol": 928.3}

C=Cc1cc(N(C)C)ccn1:

{"ion_formed": "C=Cc1cc(N(C)C)cc[nH+]1", "atom": "N", "proton_affinity_kj_per_mol": 1011.0}
{"ion_formed": "C=Cc1cc([NH+](C)C)ccn1", "atom": "N", "proton_affinity_kj_per_mol": 909.3}

C=Cc1cc(OC(C)=O)ccn1:

{"ion_formed": "C=Cc1cc(OC(C)=O)cc[nH+]1", "atom": "N", "proton_affinity_kj_per_mol": 954.0}

C=Cc1cc(S(C)(=O)=O)ccn1:

{"ion_formed": "C=Cc1cc(S(C)(=O)=O)cc[nH+]1", "atom": "N", "proton_affinity_kj_per_mol": 910.4}
{"ion_formed": "C=Cc1cc(S(C)(=O)=[OH+])ccn1", "atom": "O", "proton_affinity_kj_per_mol": 806.0}

C=Cc1cc(S)ccn1:

{"ion_formed": "C=Cc1cc(S)cc[nH+]1", "atom": "N", "proton_affinity_kj_per_mol": 950.5}

C=Cc1cc(SC)ccn1:

{"ion_formed": "C=Cc1cc(SC)cc[nH+]1", "atom": "N", "proton_affinity_kj_per_mol": 966.2}
{"ion_formed": "C=Cc1cc([SH+]C)ccn1", "atom": "S", "proton_affinity_kj_per_mol": 810.4}

C=Cc1cc([N+](=O)[O-])ccn1:

{"ion_formed": "C=Cc1cc([N+](=O)[O-])cc[nH+]1", "atom": "N", "proton_affinity_kj_per_mol": 891.8}